# Computed enthalpies of isomers (gas phase, 298.15 K)

## C4H6F3NO (±1.7 kJ/mol)

isomer                    ΔH relative to the lowest isomer listed (kJ/mol)
OC[N@@]1C[C@@H]1C(F)(F)F  0
FC(F)(F)N1CCCO1           49

## C11H13ClN2O (±3 kJ/mol)

isomer                         ΔH relative to the lowest isomer listed (kJ/mol)
O=C(Nc1ccc(Cl)cc1)NC1CCC1      0
N#C[C@@](N)(CCCO)c1ccc(Cl)cc1  30
CN(C)CC(=O)/N=C/c1ccc(Cl)cc1   73

## C9H16O4S (±1 kJ/mol)

isomer                                 ΔH relative to the lowest isomer listed (kJ/mol)
CC(=O)O[C@@H]1CCC[C@H](S(C)(=O)=O)C1   0
CC(=O)O[C@@H]1CCC[C@@H](S(C)(=O)=O)C1  1

## C12H22ClN3O2 (±3 kJ/mol)

isomer                                                ΔH relative to the lowest isomer listed (kJ/mol)
CC[C@@]1(N)N[C@@]2(Cl)[C@@H](CCC[C@@H]2NC(C)=O)CO1    0
CN[C@@H]1CC[C@@](C)(C(=O)N[C@@]2(C)CO[C@@H](Cl)C2)N1  96

## C10H8ClNS (±2 kJ/mol)

isomer                       ΔH relative to the lowest isomer listed (kJ/mol)
CSc1ccc2ccc(Cl)cc2n1         0
CSc1ccc2ccc(Cl)nc2c1         6
Sc1ccc(-c2ccc(Cl)cc2)[nH]1   32
Nc1ccc(-c2ccc(Cl)s2)cc1      37
Clc1csc(Cc2ccccc2)n1         38
Clc1nc(Cc2ccccc2)cs1         46
ClCc1cccnc1-c1cccs1          50
Clc1ccccc1Sc1ccc[nH]1        64
N#Cc1ccc(C(=S)CCCl)cc1       93
N#Cc1ccc(CC(=S)CCl)cc1       99
C=C[C@@H](SC#N)c1ccc(Cl)cc1  136

## C7H11NO (±1.7 kJ/mol)

isomer                ΔH relative to the lowest isomer listed (kJ/mol)
CC(C)C=C=CC(N)=O      0
CCCC=C=CC(N)=O        7
CC=C=CCNC(C)=O        31
CC(=O)CC=C=CCN        91
NCC=C=CC[C@@H]1CO1    210
CN(C)C=C=C[C@@H]1CO1  246

## C5H5F4NO2 (±0.9 kJ/mol)

isomer                            ΔH relative to the lowest isomer listed (kJ/mol)
NC(=O)[C@@]1(F)C[C@@H]1OC(F)(F)F  0
NC(=O)[C@@]1(F)C[C@H]1OC(F)(F)F   4

## C5H11NO4S2 (±2 kJ/mol)

isomer                         ΔH relative to the lowest isomer listed (kJ/mol)
CSCOC(=O)NCS(C)(=O)=O          0
CSCNC(=O)OCS(C)(=O)=O          12
CS(=O)(=O)C/C=N/CS(C)(=O)=O    123
C/N=C(\CS(C)(=O)=O)S(C)(=O)=O  138
C[S@@](=O)COC(=N)CS(C)(=O)=O   152